Bonds broken and formed, calculated (gas phase, 298.15 K, bond dissociation enthalpies in kJ/mol, ±2 kJ/mol)

O=Cc1ccc(Br)o1 + O (water) -> O=CO (formic acid) + Brc1ccco1 (2-bromofuran): ΔH -17.8 kJ/mol
  broken: C-C in O=Cc1ccc(Br)o1 446.6, O-H in O (water) 496.4
  formed: C-O in O=CO (formic acid) 456.8, C-H in Brc1ccco1 (2-bromofuran) 504.0